Conformers, calculated (gas phase, atoms numbered as in the SMILES, hydrogens last, machine-learned potential, ±0.1 kcal/mol)

**CCC/C(=N\CC(C)=O)OC**

| conformer | shape | relative energy (kcal/mol) |
| --- | --- | --- |
| 1 | C1-C2-C3-C4 60°; C2-C3-C4-N5 -121°; C4-N5-C6-C7 -74°; N5-C6-C7-C8 -161°; C3-C4-O10-C11 179° | 0.00 |
| 2 | C1-C2-C3-C4 64°; C2-C3-C4-N5 -111°; C4-N5-C6-C7 -75°; N5-C6-C7-C8 -161°; C3-C4-O10-C11 -179° | 0.04 |
| 3 | C1-C2-C3-C4 -179°; C2-C3-C4-N5 -92°; C4-N5-C6-C7 172°; N5-C6-C7-C8 24°; C3-C4-O10-C11 -177° | 0.26 |
| 4 | C1-C2-C3-C4 -179°; C2-C3-C4-N5 101°; C4-N5-C6-C7 -80°; N5-C6-C7-C8 -49°; C3-C4-O10-C11 177° | 0.32 |
| 5 | C1-C2-C3-C4 -178°; C2-C3-C4-N5 -93°; C4-N5-C6-C7 -79°; N5-C6-C7-C8 -161°; C3-C4-O10-C11 -178° | 0.35 |

**CCC/C(=N/CC(F)(F)F)OC**

| conformer | shape | relative energy (kcal/mol) |
| --- | --- | --- |
| 1 | C1-C2-C3-C4 -180°; C2-C3-C4-N5 1°; C4-N5-C6-C7 180°; N5-C6-C7-F8 180°; C3-C4-O11-C12 1° | 0.00 |
| 2 | C1-C2-C3-C4 -71°; C2-C3-C4-N5 -12°; C4-N5-C6-C7 176°; N5-C6-C7-F8 180°; C3-C4-O11-C12 -1° | 0.15 |
| 3 | C1-C2-C3-C4 -180°; C2-C3-C4-N5 -94°; C4-N5-C6-C7 -175°; N5-C6-C7-F8 -61°; C3-C4-O11-C12 13° | 0.80 |
| 4 | C1-C2-C3-C4 67°; C2-C3-C4-N5 -98°; C4-N5-C6-C7 -176°; N5-C6-C7-F8 61°; C3-C4-O11-C12 18° | 0.96 |
| 5 | C1-C2-C3-C4 -73°; C2-C3-C4-N5 -8°; C4-N5-C6-C7 -100°; N5-C6-C7-F8 62°; C3-C4-O11-C12 -5° | 1.07 |

**CCC/C(=N/CC(F)F)OC**

| conformer | shape | relative energy (kcal/mol) |
| --- | --- | --- |
| 1 | C1-C2-C3-C4 -180°; C2-C3-C4-N5 2°; C4-N5-C6-C7 169°; N5-C6-C7-F8 -70°; C3-C4-O10-C11 7° | 0.00 |
| 2 | C1-C2-C3-C4 -180°; C2-C3-C4-N5 0°; C4-N5-C6-C7 173°; N5-C6-C7-F8 172°; C3-C4-O10-C11 1° | 0.00 |
| 3 | C1-C2-C3-C4 -73°; C2-C3-C4-N5 -10°; C4-N5-C6-C7 168°; N5-C6-C7-F8 172°; C3-C4-O10-C11 0° | 0.24 |
| 4 | C1-C2-C3-C4 -63°; C2-C3-C4-N5 102°; C4-N5-C6-C7 -163°; N5-C6-C7-F8 -173°; C3-C4-O10-C11 -25° | 0.81 |
| 5 | C1-C2-C3-C4 -71°; C2-C3-C4-N5 -12°; C4-N5-C6-C7 -83°; N5-C6-C7-F8 -62°; C3-C4-O10-C11 5° | 1.39 |